Computed reaction enthalpies from bond strengths (gas phase, 298.15 K, bond dissociation enthalpies in kcal/mol, from a machine-learned potential, ±0.4 kcal/mol)

Cc1ncco1 + Br (hydrogen bromide) → CBr (bromomethane) + c1cocn1: ΔH 11.7 kcal/mol
  broken: C-C in Cc1ncco1 113.8, Br-H in Br (hydrogen bromide) 87.2
  formed: C-Br in CBr (bromomethane) 70.2, C-H in c1cocn1 119.1